## Reaction enthalpies from bond strengths (calculated, isolated molecules, 298.15 K, bond dissociation enthalpies in kcal/mol, ±0.6 kcal/mol)

CC(=O)ON1CC(N(C)C)CC1=O + hydrogen sulfide, S -> CN(C)C1CC(=O)N(S)C1 + acetic acid, CC(=O)O; broken N-O in CC(=O)ON1CC(N(C)C)CC1=O 58.5, S-H in hydrogen sulfide, S 90.9; formed N-S in CN(C)C1CC(=O)N(S)C1 71.1, O-H in acetic acid, CC(=O)O 109.3; ΔH 149.4 - 180.4 = -31.0 kcal/mol